## Calculated electron affinities of radicals (isolated molecules, 298.15 K, from a machine-learned potential, ±0.7 kcal/mol)

{"radical": "CN(C)c1cccc([N]C(=O)Nc2ccccc2)c1", "anion": "CN(C)c1cccc([N-]C(=O)Nc2ccccc2)c1", "electron_affinity_kcal_per_mol": 63.8}
{"radical": "CN(C)c1cccc(NC(=O)[N]c2ccccc2)c1", "anion": "CN(C)c1cccc(NC(=O)[N-]c2ccccc2)c1", "electron_affinity_kcal_per_mol": 64.4}
{"radical": "CN(C)c1cccc(OCN)c1C(=O)O[CH]C(=O)C1CCCCC1", "anion": "CN(C)c1cccc(OCN)c1C(=O)O[CH-]C(=O)C1CCCCC1", "electron_affinity_kcal_per_mol": 53.1}
{"radical": "CN(C)c1cccc(OCN)c1C(=O)OCC(=O)[C]1CCCCC1", "anion": "CN(C)c1cccc(OCN)c1C(=O)OCC(=O)[C-]1CCCCC1", "electron_affinity_kcal_per_mol": 48.3}
{"radical": "CN(C)c1cccc2c1C([N]S(=O)(=O)c1cnco1)CC2", "anion": "CN(C)c1cccc2c1C([N-]S(=O)(=O)c1cnco1)CC2", "electron_affinity_kcal_per_mol": 83.9}